Stick-man of single atoms of S and Zn, Zn10S9, calculated

Start (Å):
Zn (2.14, 0.06, 0.06); Zn (1.16, 1.90, 0.04); Zn (-0.94, 1.94, 0.00); Zn (-2.17, 0.01, -0.05); Zn (-0.96, -1.81, 0.09); Zn (1.12, -1.93, -0.01); S (-0.05, -4.44, 0.08); S (-0.03, -6.48, 0.17); S (-0.01, -8.66, -0.02); Zn (-5.20, -2.70, 0.02); Zn (-3.02, -3.33, 0.07); Zn (2.99, -3.20, 0.06); Zn (5.12, -2.46, -0.05); S (-3.60, -14.49, 0.14); S (-2.66, -12.85, -0.04); S (-1.55, -11.26, 0.12); S (1.56, -11.21, 0.02); S (2.66, -12.94, 0.03); S (3.56, -14.59, -0.01)

Relaxed: Zn10S4 and S5
Energy released: 402 kcal/mol, ±2%

Heated to 2200 K, 1.5 ps at each temperature: Zn4S4, S5 and 6 Zn